Relaxed molecules, computed positions (Å). Atoms in no particular order

atom x y z
O1 1.062 2.187 1.457
C2 1.189 -1.103 -2.793
H3 0.934 -1.175 1.327
H4 0.750 0.764 2.829
C5 1.230 -1.350 -1.305
C6 0.544 0.911 1.769
F7 1.347 -2.317 -3.449
H8 2.168 -1.832 -1.021
H9 1.993 -0.441 -3.109
C10 -0.911 0.823 1.562
O11 0.821 0.977 -1.052
H12 2.335 -0.118 1.183
H13 -3.803 -0.252 0.618
C14 -2.099 0.739 1.367
H15 0.431 -2.037 -1.012
H16 0.238 -0.674 -3.098
H17 -4.083 0.699 2.077
C18 1.070 -0.083 -0.508
H19 -3.865 1.507 0.525
C20 -3.538 0.667 1.136
C21 1.261 -0.192 0.987
H22 0.927 2.300 0.509

SMILES: CC#C[C@H](O)CC(=O)CCF


atom x y z
C1 -0.248 0.119 -1.328
H2 2.226 1.504 -3.192
H3 1.113 0.526 1.340
C4 -0.623 -0.180 3.746
C5 -0.655 -0.066 0.069
C6 1.310 0.972 -2.967
C7 0.529 0.482 -4.010
H8 1.550 1.193 -0.851
C9 0.951 0.649 -5.442
H10 0.100 0.893 -6.075
C11 0.709 0.410 4.188
H12 -1.756 -2.022 3.964
H13 0.838 1.427 3.820
C14 0.930 0.793 -1.642
N15 -1.858 -0.506 0.357
C16 -1.040 -0.373 -2.371
O17 -1.916 -0.571 1.747
C18 -0.741 -0.163 2.260
H19 -0.006 -2.245 3.921
H20 1.536 -0.197 3.821
H21 -1.434 0.441 4.137
H22 -1.955 -0.894 -2.133
H23 -1.278 -0.575 -4.485
C24 -0.806 -1.600 4.283
H25 0.765 0.430 5.275
H26 1.391 -0.273 -5.824
H27 1.692 1.439 -5.542
H28 -0.776 -1.595 5.372
C29 0.103 0.172 1.253
C30 -0.653 -0.190 -3.689

SMILES: Cc1ccc(-c2cc(C(C)C)on2)cc1


atom x y z
H1 -3.142 1.656 -1.709
H2 0.262 0.609 -1.026
H3 3.500 -0.159 0.002
H4 1.923 -0.726 2.633
C5 -1.665 3.117 -1.870
H6 2.036 -2.450 2.289
C7 1.436 -1.556 2.118
H8 -2.249 -0.693 0.025
H9 -3.302 2.014 0.758
H10 -1.492 0.157 2.130
H11 0.463 -1.710 2.587
H12 -1.738 2.829 0.771
H13 3.570 -1.890 -0.325
Si14 1.267 -1.202 0.290
H15 2.899 -0.791 -1.529
C16 0.397 -2.629 -0.547
H17 0.268 -2.442 -1.615
C18 2.966 -0.991 -0.459
H19 -0.592 -2.800 -0.120
H20 0.973 -3.549 -0.438
H21 -1.768 3.216 -2.940
H22 -0.929 3.742 -1.379
H23 0.826 1.196 0.528
C24 -2.312 2.028 0.295
C25 0.286 0.374 0.044
Si26 -1.465 0.388 0.667
C27 -2.419 2.264 -1.175

SMILES: C=CC[SiH2]C[Si](C)(C)C


atom x y z
H1 0.871 0.277 1.104
H2 -1.097 -0.162 -1.648
C3 0.981 2.147 -0.914
O4 -1.378 -1.423 -0.620
F5 0.322 -1.614 2.455
C6 -0.605 -1.109 0.297
H7 0.316 3.002 -1.028
H8 -1.563 -2.086 1.924
C9 0.220 0.062 0.275
O10 -0.612 0.684 -1.838
H11 1.610 2.289 -0.041
H12 -0.273 -3.030 1.150
C13 0.172 0.905 -0.798
H14 1.602 2.093 -1.807
C15 -0.567 -2.037 1.488

SMILES: C/C(O)=C/C(=O)CF


atom x y z
H1 1.296 -2.605 0.136
C2 2.056 -0.936 -2.131
H3 -3.691 1.196 1.602
O4 3.899 -2.357 -0.958
H5 -1.467 0.243 1.867
C6 -1.156 0.470 0.842
H7 -2.926 2.573 0.807
H8 2.762 -0.633 -2.901
H9 2.272 -0.222 2.521
O10 3.592 0.011 -0.259
C11 -0.249 -0.650 0.379
H12 -4.259 1.733 0.020
H13 -0.592 1.405 0.895
H14 1.348 -0.141 -1.921
O15 -0.587 -1.456 -0.476
C16 -1.981 1.210 -1.412
H17 0.677 0.516 2.641
C18 -2.379 0.660 -0.048
C19 1.468 0.238 1.952
H20 2.497 -2.119 1.368
C21 -3.373 1.591 0.637
N22 0.978 -0.734 0.984
H23 1.871 1.126 1.467
S24 3.038 -1.240 -0.698
H25 -2.859 1.343 -2.044
H26 1.541 -1.851 -2.408
C27 1.863 -1.776 0.551
H28 -1.500 2.185 -1.303
H29 -2.843 -0.317 -0.191
H30 -1.297 0.536 -1.924

SMILES: CC(C)CC(=O)N(C)CS(C)(=O)=O


atom x y z
H1 0.605 -2.826 -0.533
C2 -0.506 1.056 -0.972
H3 0.605 -1.510 -1.713
C4 0.778 -1.759 -0.669
H5 -0.648 3.031 -1.787
H6 0.946 2.601 -1.137
O7 0.089 0.439 0.065
C8 0.305 -0.459 2.642
C9 0.013 -1.313 1.664
H10 0.416 -0.806 3.659
H11 -1.193 -1.157 -0.085
C12 -0.163 -0.965 0.220
H13 -1.623 1.074 -2.475
H14 -0.111 -2.366 1.886
H15 -0.372 2.964 -0.033
C16 -0.129 2.506 -0.991
N17 -1.262 0.432 -1.779
H18 1.812 -1.539 -0.405
H19 0.438 0.594 2.446

SMILES: C=C[C@H](C)OC(C)=N